**Computed electron affinities of radicals (isolated molecules, 298.15 K, ±2 kJ/mol)**

radical,anion,electron affinity (kJ/mol)
N#C[CH]COC=CC1CCC1,N#C[CH-]COC=CC1CCC1,190.9
CC(CN(C)C)OC(=O)[CH]c1ccc(Cl)cc1,CC(CN(C)C)OC(=O)[CH-]c1ccc(Cl)cc1,213.0
CSC[N]c1cccc(C#N)c1,CSC[N-]c1cccc(C#N)c1,245.3
[CH2]C(=O)CC1NC(=O)C1C=O,[CH2-]C(=O)CC1NC(=O)C1C=O,248.6
CC(=O)[CH]C1NC(=O)C1C=O,CC(=O)[CH-]C1NC(=O)C1C=O,257.0
CC(=O)CC1NC(=O)[C]1C=O,CC(=O)CC1NC(=O)[C-]1C=O,292.5
CC(C)C[N]C(=O)OCC(F)(F)F,CC(C)C[N-]C(=O)OCC(F)(F)F,300.1
CC(=O)CC1[N]C(=O)C1C=O,CC(=O)CC1[N-]C(=O)C1C=O,325.2